# Heats of reaction (computed, gas phase, 298.15 K, machine-learned potential, ±0.03 eV)

reaction,type,heat of reaction (eV)
C#CC(COC(C)=O)C(=O)NCCl + [H][H] → C=CC(COC(C)=O)C(=O)NCCl,hydrogenation of the C#C bond to C=C,-1.797
C#CC(COC(C)=O)C(=O)NCCl + C → C#CCCOC(C)=O + CC(=O)NCCl,exchange of groups with methane,0.162
C#CC(COC(C)=O)C(=O)NCCl + ClCl → C#CC(Cl)(COC(C)=O)C(=O)NCCl + Cl,chlorination of a saturated carbon,-1.008
C#CC(COC(C)=O)C(=O)NCCl + O → C#CC(CO)C(=O)NCCl + CC(=O)O,hydrolysis of the C(=O)-O bond,0.037
C#Cc1nc(CN)c[nH]1 + [H][H] → C=Cc1nc(CN)c[nH]1,hydrogenation of the C#C bond to C=C,-1.912
C#Cc1nc(CN)c[nH]1 + C → C#C + Cc1nc(CN)c[nH]1,exchange of groups with methane,0.204
C#Cc1nc(CN)c[nH]1 + ClCl → C#Cc1nc(C(N)Cl)c[nH]1 + Cl,chlorination of a saturated carbon,-1.485
C#Cc1nc(CN)c[nH]1 + O[N+](=O)[O-] → C#Cc1nc(CN)c([N+](=O)[O-])[nH]1 + O,nitration of the aromatic ring with nitric acid,-1.200
N#CCc1cccc(CCO)c1 + ClCl → N#CCc1cccc(C(Cl)CO)c1 + Cl,chlorination of a saturated carbon,-1.300
N#CCc1cccc(CCO)c1 + C → CCO + Cc1cccc(CC#N)c1,exchange of groups with methane,0.153
N#CCc1cccc(CCO)c1 + O[N+](=O)[O-] → N#CCc1cc(CCO)ccc1[N+](=O)[O-] + O,nitration of the aromatic ring with nitric acid,-1.229
N#CCc1cccc(CCO)c1 + O[N+](=O)[O-] → N#CCc1cccc(CCO)c1[N+](=O)[O-] + O,nitration of the aromatic ring with nitric acid,-1.163
Cc1ccc(O)c(B(O)O)c1 + ClCl → Cc1ccc(O)c(B(O)O)c1Cl + Cl,chlorination of the aromatic ring,-1.005
Cc1ccc(O)c(B(O)O)c1 + ClCl → Cc1cc(B(O)O)c(O)cc1Cl + Cl,chlorination of the aromatic ring,-1.320
Cc1ccc(O)c(B(O)O)c1 + ClCl → OB(O)c1cc(CCl)ccc1O + Cl,chlorination of a saturated carbon,-1.107
Cc1ccc(O)c(B(O)O)c1 + O[N+](=O)[O-] → Cc1cc(B(O)O)c(O)cc1[N+](=O)[O-] + O,nitration of the aromatic ring with nitric acid,-1.133